Calculated tautomers (gas phase, 298.15 K, machine-learned potential, ±0.5 kcal/mol)

| tautomer A | tautomer B | ΔH (A to B) (kcal/mol) | ΔG (A to B) (kcal/mol) |
| --- | --- | --- | --- |
| CSC1C(=O)NC(=O)C1O | CSC1C(=O)N=C(O)C1O | 16.2 | 16.8 |
| CSC1C(=O)NC(=O)C1O | CSC1C(O)=NC(O)=C1O | 32.5 | 32.1 |
| CSC1C(=O)NC(=O)C1O | CSC1=C(O)N=C(O)C1O | 32.5 | 32.2 |
| CSC1C(=O)NC(=O)C1O | CSc1c(O)[nH]c(O)c1O | 30.7 | 29.2 |
| CSC1CC(=O)NC1=O | CSC1=C(O)NC(=O)C1 | 18.5 | 18.0 |
| CSC1CC(=O)NC1=O | CSC1CC(O)=NC1=O | 15.9 | 16.0 |
| CSC1CC(=O)NC1=O | CSC1C=C(O)NC1=O | 23.3 | 22.9 |
| CSC1CC(=O)NC1=O | CSC1C=C(O)N=C1O | 32.7 | 32.7 |
| C[Si](C)(C)C1C(=O)NC(=O)C1CC(=O)O | C[Si](C)(C)c1c(O)[nH]c(O)c1CC(=O)O | 31.3 | 31.3 |
| C[Si](C)(C)C1C(=O)NC(=O)C1CC(=O)O | C[Si](C)(C)C1C(=O)NC(O)=C1CC(=O)O | 19.6 | 19.9 |
| C[Si](C)(C)C1C(=O)NC(=O)C1CC(=O)O | C[Si](C)(C)C1C(=O)NC(O)=C1C=C(O)O | 42.3 | 41.8 |
| C[Si](C)(C)C1C(=O)NC(=O)C1CC(=O)O | C[Si](C)(C)C1C(=O)N=C(O)C1CC(=O)O | 17.0 | 17.0 |
| Cc1ccc(C2C(=O)NC(=O)C2S)cc1 | Cc1ccc(-c2c(O)[nH]c(O)c2S)cc1 | 26.6 | 26.3 |
| Cc1ccc(C2C(=O)NC(=O)C2S)cc1 | Cc1ccc(C2C(=O)NC(O)=C2S)cc1 | 17.0 | 16.8 |
| Cc1ccc(C2C(=O)NC(=O)C2S)cc1 | Cc1ccc(C2C(=O)N=C(O)C2S)cc1 | 16.5 | 16.7 |
| Cc1ccc(C2C(=O)NC(=O)C2S)cc1 | Cc1ccc(C2C(=S)C(O)N=C2O)cc1 | 35.2 | 35.5 |
| N#CC1C(=O)NC(=O)C1C1CCC1 | N#CC1C(O)=NC(=O)C1C1CCC1 | 16.1 | 16.4 |
| N#CC1C(=O)NC(=O)C1C1CCC1 | N#CC1C(=O)N=C(O)C1C1CCC1 | 15.1 | 15.2 |
| N#CC1C(=O)NC(=O)C1C1CCC1 | N#CC1C(=O)NC(O)=C1C1CCC1 | 22.1 | 21.7 |
| N#CC1C(=O)NC(=O)C1C1CCC1 | N#Cc1c(O)[nH]c(O)c1C1CCC1 | 25.1 | 24.3 |
| N#CC1C(=O)NC(=O)C1c1ccccc1 | N#CC1C(=O)NC(O)=C1c1ccccc1 | 17.9 | 17.5 |
| N#CC1C(=O)NC(=O)C1c1ccccc1 | N#Cc1c(O)[nH]c(O)c1-c1ccccc1 | 20.8 | 20.2 |
| N#CC1C(=O)NC(=O)C1c1ccccc1 | N#CC1C(O)=NC(=O)C1c1ccccc1 | 15.9 | 16.0 |
| N#CC1C(=O)NC(=O)C1c1ccccc1 | N#CC1C(O)=NC(O)=C1c1ccccc1 | 26.7 | 26.7 |
| N#CCC1C(=O)NC(=O)C1O | N#CCC1=C(O)NC(=O)C1O | 21.2 | 21.2 |
| N#CCC1C(=O)NC(=O)C1O | N#CCc1c(O)[nH]c(O)c1O | 35.4 | 34.7 |
| N#CCC1C(=O)NC(=O)C1O | N#CCC1=C(O)C(O)N=C1O | 30.1 | 30.1 |
| N#CCC1C(=O)NC(=O)C1O | N#CCC1C(=O)NC(O)=C1O | 23.4 | 23.2 |
| N#CCC1C(=O)NC(=O)C1S | N#CCC1C(=O)NC(O)=C1S | 16.1 | 16.1 |
| N#CCC1C(=O)NC(=O)C1S | N#CCC1C(=O)N=C(O)C1S | 16.1 | 16.2 |
| N#CCC1C(=O)NC(=O)C1S | N#CCC1=C(S)C(O)N=C1O | 31.3 | 31.0 |
| N#CCC1C(=O)NC(=O)C1S | N#CCC1=C(O)N=C(O)C1S | 30.5 | 30.2 |